**Enthalpies of homolysis of CC(=O)c1ccc2nc(S)[nH]c2c1, calculated (isolated molecules, 298.15 K, ±0.02 eV)**

{"bond": "S-H", "radicals_formed": "CC(=O)c1ccc2nc([S])[nH]c2c1 + [H] (hydrogen atom)", "enthalpy_of_homolysis_ev": 3.480}
{"bond": "C-C", "radicals_formed": "[CH3] (methyl radical) + O=[C]c1ccc2nc(S)[nH]c2c1", "enthalpy_of_homolysis_ev": 3.685}
{"bond": "C-S", "radicals_formed": "CC(=O)c1ccc2n[c][nH]c2c1 + [SH] (sulfanyl radical)", "enthalpy_of_homolysis_ev": 3.995}
{"bond": "N-H", "radicals_formed": "CC(=O)c1ccc2c(c1)[N]C(S)=N2 + [H] (hydrogen atom)", "enthalpy_of_homolysis_ev": 4.102}
{"bond": "C-H", "radicals_formed": "[CH2]C(=O)c1ccc2nc(S)[nH]c2c1 + [H] (hydrogen atom)", "enthalpy_of_homolysis_ev": 4.197}
{"bond": "C-C", "radicals_formed": "C[C]=O (acetyl radical) + Sc1nc2cc[c]cc2[nH]1", "enthalpy_of_homolysis_ev": 4.315}
{"bond": "C-H", "radicals_formed": "CC(=O)c1[c]cc2nc(S)[nH]c2c1 + [H] (hydrogen atom)", "enthalpy_of_homolysis_ev": 4.867}
{"bond": "C-H", "radicals_formed": "CC(=O)c1[c]c2[nH]c(S)nc2cc1 + [H] (hydrogen atom)", "enthalpy_of_homolysis_ev": 4.918}
{"bond": "C-H", "radicals_formed": "CC(=O)c1c[c]c2nc(S)[nH]c2c1 + [H] (hydrogen atom)", "enthalpy_of_homolysis_ev": 4.981}